**Conformers of COc1ccc(C=C=CCN)cc1 (calculated, gas phase, atoms numbered as in the SMILES, hydrogens last, from a machine-learned potential, ±0.004 eV)**

conformer: shape | energy above the lowest (eV)
1: C1-O2-C3-C4 -1°; C5-C6-C7-C8 180°; C8-C9-C10-N11 0°; C9-C10-N11-H23 58° | 0.000
2: C1-O2-C3-C4 -180°; C5-C6-C7-C8 -2°; C8-C9-C10-N11 116°; C9-C10-N11-H23 -56° | 0.031
3: C1-O2-C3-C4 180°; C5-C6-C7-C8 4°; C8-C9-C10-N11 -122°; C9-C10-N11-H23 -176° | 0.033
4: C1-O2-C3-C4 -1°; C5-C6-C7-C8 0°; C8-C9-C10-N11 122°; C9-C10-N11-H23 176° | 0.042